**Reaction enthalpies from bond strengths, computed (gas phase, 298.15 K, bond dissociation enthalpies in kJ/mol, ±2 kJ/mol)**

O=P(O)(O)OCO + chlorine, ClCl → O=P(O)(O)OC(O)Cl + hydrogen chloride, Cl: ΔH -117 kJ/mol
  broken: C-H in O=P(O)(O)OCO 406, Cl-Cl in chlorine, ClCl 242
  formed: C-Cl in O=P(O)(O)OC(O)Cl 334, H-Cl in hydrogen chloride, Cl 431